Computed tautomeric equilibria (gas phase, 298.15 K, from a machine-learned potential, ±0.018 eV)

| tautomer A | tautomer B | ΔH (A to B) (eV) | ΔG (A to B) (eV) |
| --- | --- | --- | --- |
| COCN=CCC(C)=O | COCNC=CC(C)=O | -0.429 | -0.399 |
| COCN=CCC(C)=O | C=C(O)C=CNCOC | 0.335 | 0.396 |
| COCN=CCC(C)=O | COCN=CC=C(C)O | -0.168 | -0.091 |
| COCN=CCC(C)=O | C=C(O)CC=NCOC | 0.400 | 0.455 |
| CS(=O)(=O)CN=CN | CS(=O)(=O)CNC=N | 0.030 | 0.007 |
| CS(=O)CN=CO | CS(=O)CNC=O | -0.375 | -0.412 |
| CSCN=CC(N)=O | CSCN=CC(=N)O | 0.493 | 0.510 |
| FC(F)(F)OCN=CS | FC(F)(F)OCNC=S | -0.248 | -0.252 |
| N#CCCN=C[N+](=O)[O-] | N#CCCN=C=[N+]([O-])O | 1.580 | 1.553 |
| NC(=O)CN=CBr | NC(O)=CN=CBr | 0.602 | 0.635 |
| NC(=O)CN=CBr | N=C(O)CN=CBr | 0.525 | 0.547 |
| NC(=O)CN=CC(=O)O | N=C(O)C=NC=C(O)O | 1.075 | 1.101 |
| NC(=O)CN=CC(=O)O | NC(O)=CN=CC(=O)O | 0.496 | 0.520 |
| NC(=O)CN=CC(=O)O | NC(=O)C=NCC(=O)O | -0.043 | -0.055 |
| NC(=O)CN=CC(=O)O | N=C(O)C=NCC(=O)O | 0.418 | 0.434 |